## Conformers of COC(COC(C)=O)(OC)c1ccc(Cl)cc1 (calculated, gas phase, atoms numbered as in the SMILES, hydrogens last, ±0.4 kJ/mol)

| conformer | shape | energy above the lowest (kJ/mol) |
| --- | --- | --- |
| 1 | C1-O2-C3-C4 53°; O2-C3-C4-O5 55°; C3-C4-O5-C6 106°; C4-O5-C6-C7 -175°; O2-C3-O9-C10 -57° | 0.00 |
| 2 | C1-O2-C3-C4 175°; O2-C3-C4-O5 70°; C3-C4-O5-C6 103°; C4-O5-C6-C7 -177°; O2-C3-O9-C10 61° | 6.09 |
| 3 | C1-O2-C3-C4 -58°; O2-C3-C4-O5 -174°; C3-C4-O5-C6 180°; C4-O5-C6-C7 179°; O2-C3-O9-C10 57° | 7.02 |
| 4 | C1-O2-C3-C4 -59°; O2-C3-C4-O5 -178°; C3-C4-O5-C6 -109°; C4-O5-C6-C7 174°; O2-C3-O9-C10 56° | 8.47 |
| 5 | C1-O2-C3-C4 -180°; O2-C3-C4-O5 54°; C3-C4-O5-C6 -174°; C4-O5-C6-C7 179°; O2-C3-O9-C10 -57° | 10.23 |